**Geometry and vibrations of O=C(O)c1c[nH]c2cc(C3CC3)ccc12, C12H11NO2, calculated (isolated molecules, Å, at the energy minimum)**

Frequencies (harmonic, cm-1): 49, 74, 82, 107, 167, 192, 226, 285, 292, 340, 400, 437, 448, 464, 522, 553, 559, 631, 641, 646, 681, 757, 760, 789, 794, 805, 828, 836, 857, 857, 902, 930, 968, 983, 1028, 1052, 1058, 1075, 1115, 1132, 1144, 1173, 1192, 1206, 1230, 1258, 1278, 1313, 1344, 1364, 1391, 1428, 1460, 1476, 1487, 1513, 1554, 1582, 1619, 1680, 1789, 3145, 3148, 3165, 3175, 3179, 3217, 3231, 3244, 3272, 3683, 3783
Zero-point energy: 544.5 kJ/mol
Entropy at 298.15 K (vibrations below 60 cm^-1 counted as 60): 460.5 J/(mol K)
Rotational constants (GHz): 1.652, 0.315, 0.270

26
O=C(O)c1c[nH]c2cc(C3CC3)ccc12 C12H11NO2
H 3.201 -3.182 -1.674
C 0.331 1.160 0.683
H 1.451 -3.301 -1.183
C -0.888 2.497 2.010
C -0.964 0.621 0.749
C -1.243 -0.554 0.039
H 2.346 1.010 -0.094
C 2.220 -2.731 -1.682
H 0.792 -1.923 -3.176
H 1.139 2.898 1.603
C 1.355 0.576 -0.061
H -1.092 3.335 2.653
H 2.540 -1.800 -3.674
O -3.564 2.320 2.791
O -3.848 0.437 1.604
C -1.728 1.490 1.602
H -4.491 2.116 2.964
C 2.142 -1.230 -1.561
C -3.125 1.333 1.970
C -0.231 -1.135 -0.700
H -0.446 -2.042 -1.249
C 1.070 -0.586 -0.761
C 1.828 -1.909 -2.871
H 3.092 -0.715 -1.519
N 0.346 2.302 1.462
H -2.232 -0.986 0.074